**Conformers, calculated (isolated molecules, atoms numbered as in the SMILES, hydrogens last, ±0.4 kJ/mol)**

**C#CCN(C)/C=C\OC(F)(F)F**

conformer: shape | energy above the lowest (kJ/mol)
1: C2-C3-N4-C5 70°; C3-N4-C6-C7 -16°; C6-C7-O8-C9 146°; C7-O8-C9-F10 -179° | 0.00
2: C2-C3-N4-C5 -66°; C3-N4-C6-C7 -154°; C6-C7-O8-C9 126°; C7-O8-C9-F10 58° | 1.11
3: C2-C3-N4-C5 -66°; C3-N4-C6-C7 -155°; C6-C7-O8-C9 129°; C7-O8-C9-F10 58° | 1.13
4: C2-C3-N4-C5 -66°; C3-N4-C6-C7 -159°; C6-C7-O8-C9 -153°; C7-O8-C9-F10 179° | 3.43

**CS(=O)(=O)c1nncn1CCc1cccc2cnccc12**

1: C1-S2-C5-N6 -24°; C8-N9-C10-C11 -102°; N9-C10-C11-C12 51°; C10-C11-C12-C13 -101° | 0.00
2: C1-S2-C5-N6 -10°; C8-N9-C10-C11 -90°; N9-C10-C11-C12 59°; C10-C11-C12-C13 84° | 0.87
3: C1-S2-C5-N6 1°; C8-N9-C10-C11 -86°; N9-C10-C11-C12 177°; C10-C11-C12-C13 -97° | 5.13